**Calculated conformers of C#CC[P@](C)CC(=O)N[C@]1(N(C)C)C[C@@]1(F)S (isolated molecules, atoms numbered as in the SMILES, hydrogens last, machine-learned potential, ±0.004 eV)**

conformer: shape, energy above the lowest (eV)
1: C2-C3-P4-C5 161°; C3-P4-C6-C7 56°; P4-C6-C7-O8 89°; C6-C7-N9-C10 179°; C7-N9-C10-N11 94°, 0.000
2: C2-C3-P4-C5 53°; C3-P4-C6-C7 -58°; P4-C6-C7-O8 -32°; C6-C7-N9-C10 178°; C7-N9-C10-N11 94°, 0.069
3: C2-C3-P4-C5 168°; C3-P4-C6-C7 170°; P4-C6-C7-O8 -126°; C6-C7-N9-C10 176°; C7-N9-C10-N11 94°, 0.082
4: C2-C3-P4-C5 172°; C3-P4-C6-C7 67°; P4-C6-C7-O8 -67°; C6-C7-N9-C10 172°; C7-N9-C10-N11 96°, 0.100
5: C2-C3-P4-C5 -71°; C3-P4-C6-C7 45°; P4-C6-C7-O8 -83°; C6-C7-N9-C10 -176°; C7-N9-C10-N11 -88°, 0.104